**Computed isomers (isolated molecules, 298.15 K)**

C7H9FO (±0.8 kJ/mol)

isomer: relative enthalpy (kJ/mol)
C#CCC[C@@H](F)[C@@H]1CO1: 0.0
C#CCC[C@@H](F)[C@H]1CO1: 0.4

C6H7BrO2 (±1.7 kJ/mol)

C=C[C@@H]1C[C@@H](Br)OC1=O: 0.0
O=C(O)C/C=C/C=C\Br: 13.3
O[C@@H](CBr)c1ccco1: 40.7
O=C(O)CC=C=CCBr: 72.5
C#CCC[C@@H](Br)C(=O)O: 82.9
CC(=O)OCC#CCBr: 122.5

C14H11Cl (±3 kJ/mol)

Clc1cccc(/C=C/c2ccccc2)c1: 0.0
Clc1ccc([C@@H]2C=CC3=CC=C[C@H]32)cc1: 116.3